Calculated positions (bohr), a relaxed molecule. Atoms in no particular order

atom x y z
H1 -4.879 -2.691 -1.224
C2 0.568 4.880 0.139
H3 -0.306 0.986 -0.151
H4 -2.235 7.559 -0.885
H5 5.496 -1.751 2.156
C6 3.681 -1.160 1.443
B7 -1.963 -4.808 -0.675
H8 -2.301 -8.431 -1.077
H9 -3.476 4.624 0.182
H10 2.515 -5.041 1.051
N11 -0.362 -2.644 -0.079
H12 4.617 2.758 1.741
H13 -2.136 4.847 -2.860
C14 3.229 1.350 1.224
O15 -1.030 -7.211 -0.658
N16 1.008 2.309 0.338
C17 -1.991 5.525 -0.922
O18 2.125 6.439 0.753
C19 1.881 -3.094 0.781
O20 -4.444 -4.449 -1.278

Bonds of each atom but hydrogen, with their lengths:
C2: N16 2.616, C17 2.844, O18 2.287
C6: H5 2.038, C14 2.560, C19 2.724
B7: N11 2.757, O15 2.578, O20 2.578
N11: B7 2.757, C19 2.444
C14: C6 2.560, H12 2.044, N16 2.576
O15: B7 2.578, H8 1.811
N16: C2 2.616, H3 1.928, C14 2.576
C17: C2 2.844, H4 2.049, H9 2.058, H13 2.058
O18: C2 2.287
C19: C6 2.724, H10 2.065, N11 2.444
O20: H1 1.812, B7 2.578

Double bonds: C2=O18, C6=C14, N11=C19

SMILES: CC(=O)N/C=C\C=N\B(O)O

Atoms in the order of the SMILES: C17, C2, O18, N16, C14, C6, C19, N11, B7, O15, O20